**Conformers of NC/C=N/C(=O)Cc1ccc(Cl)cc1 (calculated, gas phase, atoms numbered as in the SMILES, hydrogens last, machine-learned potential, ±0.004 eV)**

conformer: shape, relative energy (eV)
1: H15-N1-C2-C3 -56°; N1-C2-C3-N4 2°; C3-N4-C5-O6 63°; N4-C5-C7-C8 67°; C5-C7-C8-C9 -97°, 0.000
2: H15-N1-C2-C3 -57°; N1-C2-C3-N4 1°; C3-N4-C5-O6 62°; N4-C5-C7-C8 64°; C5-C7-C8-C9 74°, 0.000
3: H15-N1-C2-C3 -57°; N1-C2-C3-N4 0°; C3-N4-C5-O6 59°; N4-C5-C7-C8 63°; C5-C7-C8-C9 72°, 0.002
4: H15-N1-C2-C3 157°; N1-C2-C3-N4 -13°; C3-N4-C5-O6 67°; N4-C5-C7-C8 69°; C5-C7-C8-C9 87°, 0.025
5: H15-N1-C2-C3 -57°; N1-C2-C3-N4 -2°; C3-N4-C5-O6 -47°; N4-C5-C7-C8 82°; C5-C7-C8-C9 75°, 0.038